# Bond dissociation enthalpies (computed, gas phase, 298.15 K, some bonds left out, ±2 kJ/mol)

## CC(=O)OCC(CC=O)B(O)O

| bond | radicals formed | bond dissociation enthalpy (kJ/mol) |
| --- | --- | --- |
| B-O | CC(=O)OCC([B]O)CC=O + [OH] | 637 |
| O-H | CC(=O)OCC(CC=O)B([O])O + [H] | 492 |
| C-B | CC(=O)OC[CH]CC=O + O[B]O | 430 |
| C-O | C[C]=O + [O]CC(CC=O)B(O)O | 419 |
| C-H | [CH2]C(=O)OCC(CC=O)B(O)O + [H] | 412 |
| C-H | CC(=O)O[CH]C(CC=O)B(O)O + [H] | 408 |
| C-C | [CH3] + O=[C]OCC(CC=O)B(O)O | 396 |
| C-H | CC(=O)OC[C](CC=O)B(O)O + [H] | 387 |
| C-H | CC(=O)OCC(C[C]=O)B(O)O + [H] | 380 |
| C-O | CC([O])=O + [CH2]C(CC=O)B(O)O | 369 |
| C-H | CC(=O)OCC([CH]C=O)B(O)O + [H] | 363 |
| C-C | [CH2]C(COC(C)=O)B(O)O + [CH]=O | 353 |
| C-C | [CH2]OC(C)=O + O=CC[CH]B(O)O | 350 |
| C-C | CC(=O)OC[CH]B(O)O + [CH2]C=O | 318 |

## OCN1CCOC(F)C1

| bond | radicals formed | bond dissociation enthalpy (kJ/mol) |
| --- | --- | --- |
| C-F | OCN1C[CH]OCC1 + [F] | 492 |
| O-H | [O]CN1CCOC(F)C1 + [H] | 439 |
| C-H | OCN1CCO[C](F)C1 + [H] | 415 |
| C-H | OCN1C[CH]OC(F)C1 + [H] | 414 |
| C-H | OCN1[CH]COC(F)C1 + [H] | 395 |
| C-H | O[CH]N1CCOC(F)C1 + [H] | 394 |
| C-O | [OH] + [CH2]N1CCOC(F)C1 | 380 |
| C-N | [CH2]O + FC1C[N]CCO1 | 345 |

## COc1ccc(OC(C)=O)nn1

| bond | radicals formed | bond dissociation enthalpy (kJ/mol) |
| --- | --- | --- |
| C-H | COc1[c]cc(OC(C)=O)nn1 + [H] | 474 |
| C-H | COc1c[c]c(OC(C)=O)nn1 + [H] | 473 |
| C-O | C[O] + CC(=O)Oc1cc[c]nn1 | 442 |
| C-H | [CH2]Oc1ccc(OC(C)=O)nn1 + [H] | 415 |
| C-O | COc1cc[c]nn1 + CC([O])=O | 413 |
| C-H | [CH2]C(=O)Oc1ccc(OC)nn1 + [H] | 412 |
| C-C | COc1ccc(O[C]=O)nn1 + [CH3] | 391 |
| C-O | COc1ccc([O])nn1 + C[C]=O | 330 |
| C-O | [CH3] + CC(=O)Oc1ccc([O])nn1 | 316 |

## O=Cc1cccc(C(F)(F)F)c1C1CC1

| bond | radicals formed | bond dissociation enthalpy (kJ/mol) |
| --- | --- | --- |
| C-F | O=Cc1cccc([C](F)F)c1C1CC1 + [F] | 499 |
| C-H | O=Cc1[c]ccc(C(F)(F)F)c1C1CC1 + [H] | 481 |
| C-H | O=Cc1cc[c]c(C(F)(F)F)c1C1CC1 + [H] | 475 |
| C-H | O=Cc1c[c]cc(C(F)(F)F)c1C1CC1 + [H] | 475 |
| C-C | O=Cc1[c]c(C(F)(F)F)ccc1 + [CH]1CC1 | 461 |
| C-H | O=Cc1cccc(C(F)(F)F)c1C1[CH]C1 + [H] | 455 |
| C-C | O=Cc1ccc[c]c1C1CC1 + F[C](F)F | 447 |
| C-H | O=Cc1cccc(C(F)(F)F)c1[C]1CC1 + [H] | 398 |
| C-C | [CH]=O + FC(F)(F)c1ccc[c]c1C1CC1 | 395 |
| C-H | O=[C]c1cccc(C(F)(F)F)c1C1CC1 + [H] | 377 |